Calculated enthalpies of homolysis (isolated molecules, 298.15 K, ±0.6 kcal/mol):

COC(=O)c1cc(C)cc(Br)c1:

| bond | radicals formed | enthalpy of homolysis (kcal/mol) |
| --- | --- | --- |
| C-H | COC(=O)c1[c]c(Br)cc(C)c1 + hydrogen atom, [H] | 115.3 |
| C-H | COC(=O)c1[c]c(C)cc(Br)c1 + hydrogen atom, [H] | 114.3 |
| C-H | COC(=O)c1cc(C)[c]c(Br)c1 + hydrogen atom, [H] | 114.0 |
| C-C | CO[C]=O + Cc1c[c]cc(Br)c1 | 107.4 |
| C-C | COC(=O)c1c[c]cc(Br)c1 + methyl radical, [CH3] | 104.0 |
| C-O | methoxy radical, C[O] + Cc1cc(Br)cc([C]=O)c1 | 100.9 |
| C-H | [CH2]OC(=O)c1cc(C)cc(Br)c1 + hydrogen atom, [H] | 99.3 |
| C-H | [CH2]c1cc(Br)cc(C(=O)OC)c1 + hydrogen atom, [H] | 90.2 |
| C-O | methyl radical, [CH3] + Cc1cc(Br)cc(C([O])=O)c1 | 88.1 |
| C-Br | COC(=O)c1c[c]cc(C)c1 + bromine atom, [Br] | 82.0 |

COC(=O)c1cc(C=O)cc(N(C)C)c1:

| bond | radicals formed | enthalpy of homolysis (kcal/mol) |
| --- | --- | --- |
| C-H | COC(=O)c1[c]c(C=O)cc(N(C)C)c1 + hydrogen atom, [H] | 115.5 |
| C-H | COC(=O)c1cc(C=O)[c]c(N(C)C)c1 + hydrogen atom, [H] | 112.9 |
| C-H | COC(=O)c1[c]c(N(C)C)cc(C=O)c1 + hydrogen atom, [H] | 112.5 |
| C-C | CO[C]=O + CN(C)c1c[c]cc(C=O)c1 | 107.9 |
| C-O | methoxy radical, C[O] + CN(C)c1cc([C]=O)cc(C=O)c1 | 100.9 |
| C-C | COC(=O)c1c[c]cc(N(C)C)c1 + formyl radical, [CH]=O | 99.5 |
| C-H | [CH2]OC(=O)c1cc(C=O)cc(N(C)C)c1 + hydrogen atom, [H] | 99.2 |
| C-N | COC(=O)c1c[c]cc(C=O)c1 + C[N]C | 96.5 |
| C-H | COC(=O)c1cc([C]=O)cc(N(C)C)c1 + hydrogen atom, [H] | 91.3 |
| C-H | [CH2]N(C)c1cc(C=O)cc(C(=O)OC)c1 + hydrogen atom, [H] | 90.7 |
| C-O | methyl radical, [CH3] + CN(C)c1cc(C=O)cc(C([O])=O)c1 | 87.8 |
| C-N | C[N]c1cc(C=O)cc(C(=O)OC)c1 + methyl radical, [CH3] | 72.1 |

COC(=O)c1cc(CN)cc(C(N)=O)c1:

| bond | radicals formed | enthalpy of homolysis (kcal/mol) |
| --- | --- | --- |
| C-H | COC(=O)c1[c]c(CN)cc(C(N)=O)c1 + hydrogen atom, [H] | 113.9 |
| C-H | COC(=O)c1[c]c(C(N)=O)cc(CN)c1 + hydrogen atom, [H] | 112.2 |
| C-H | COC(=O)c1cc(CN)[c]c(C(N)=O)c1 + hydrogen atom, [H] | 111.6 |
| N-H | COC(=O)c1cc(CN)cc(C([NH])=O)c1 + hydrogen atom, [H] | 111.3 |
| C-C | CO[C]=O + NCc1c[c]cc(C(N)=O)c1 | 107.7 |
| C-O | methoxy radical, C[O] + NCc1cc([C]=O)cc(C(N)=O)c1 | 100.9 |
| C-C | COC(=O)c1c[c]cc(CN)c1 + N[C]=O | 100.7 |
| N-H | COC(=O)c1cc(C[NH])cc(C(N)=O)c1 + hydrogen atom, [H] | 99.9 |
| C-H | [CH2]OC(=O)c1cc(CN)cc(C(N)=O)c1 + hydrogen atom, [H] | 99.1 |
| C-N | COC(=O)c1cc([C]=O)cc(CN)c1 + amino radical, [NH2] | 98.6 |
| C-C | COC(=O)c1c[c]cc(C(N)=O)c1 + [CH2]N | 95.9 |
| C-O | methyl radical, [CH3] + NCc1cc(C(N)=O)cc(C([O])=O)c1 | 87.8 |
| C-H | COC(=O)c1cc([CH]N)cc(C(N)=O)c1 + hydrogen atom, [H] | 79.7 |
| C-N | [CH2]c1cc(C(N)=O)cc(C(=O)OC)c1 + amino radical, [NH2] | 73.7 |